## Calculated reaction enthalpies from bond strengths (gas phase, 298.15 K, bond dissociation enthalpies in kJ/mol, from a machine-learned potential, ±2 kJ/mol)

N#CCC1CCC1 (cyanomethylcyclobutane) + ClCl (chlorine) -> N#CCCl + ClC1CCC1 (chlorocyclobutane): ΔH -65 kJ/mol
  broken: C-C in N#CCC1CCC1 (cyanomethylcyclobutane) 355, Cl-Cl in ClCl (chlorine) 242
  formed: C-Cl in N#CCCl 297, C-Cl in ClC1CCC1 (chlorocyclobutane) 365

CC(=O)C1CCC(C(N)=O)CC1 + ClCl (chlorine) -> CC(=O)C1CCC(Cl)CC1 + NC(=O)Cl: ΔH -109 kJ/mol
  broken: C-C in CC(=O)C1CCC(C(N)=O)CC1 363, Cl-Cl in ClCl (chlorine) 242
  formed: C-Cl in CC(=O)C1CCC(Cl)CC1 361, C-Cl in NC(=O)Cl 353